Bond strengths of CSCNC1CCCO1 (computed, isolated molecules, 298.15 K, ±2 kJ/mol)

bond	radicals formed	bond dissociation enthalpy (kJ/mol)
C-H	CSCNC1[CH]CCO1 + hydrogen atom, [H]	413.3
C-H	CSCNC1C[CH]CO1 + hydrogen atom, [H]	410.3
N-H	CSC[N]C1CCCO1 + hydrogen atom, [H]	408.8
C-H	[CH2]SCNC1CCCO1 + hydrogen atom, [H]	395.1
C-H	CSCN[C]1CCCO1 + hydrogen atom, [H]	393.1
C-H	CSCNC1CC[CH]O1 + hydrogen atom, [H]	392.5
C-H	CS[CH]NC1CCCO1 + hydrogen atom, [H]	378.9
C-N	CSC[NH] + [CH]1CCCO1	353.0
C-N	[CH2]SC + [NH]C1CCCO1	325.8
C-S	methyl radical, [CH3] + [S]CNC1CCCO1	307.7
C-S	C[S] + [CH2]NC1CCCO1	284.7